# Proton affinities of NC(O)C(=O)NCC1CO1, computed (isolated molecules, 298.15 K, from a machine-learned potential, ±0.5 kcal/mol)

ion formed	atom	proton affinity (kcal/mol)
[NH3+]C(O)C(=O)NCC1CO1	N	218.8
NC(O)C(=[OH+])NCC1CO1	O	216.1